# Electron affinities of radicals (calculated, isolated molecules, 298.15 K, from a machine-learned potential, ±0.02 eV)

| radical | anion | electron affinity (eV) |
| --- | --- | --- |
| [CH2]S(=O)(=O)CC(=O)OCS | [CH2-]S(=O)(=O)CC(=O)OCS | 2.606 |
| CS(=O)(=O)[CH]C(=O)OCS | CS(=O)(=O)[CH-]C(=O)OCS | 3.387 |
| CS(=O)(=O)CC(=O)OC[S] | CS(=O)(=O)CC(=O)OC[S-] | 2.901 |